## Computed electron affinities of radicals (gas phase, 298.15 K, from a machine-learned potential, ±0.02 eV)

radical: anion | electron affinity (eV)
- COOC1CC(C[O])CO1: COOC1CC(C[O-])CO1 | 2.208
- COOC1CC([O])CO1: COOC1CC([O-])CO1 | 2.352